Conformers of FC(F)(F)O[C@H]1CCN[C@@H]2CCCC[C@H]21, calculated (gas phase, atoms numbered as in the SMILES, hydrogens last, ±0.4 kJ/mol):

conformer	shape	energy above the lowest (kJ/mol)
1	F1-C2-O5-C6 -57°; C2-O5-C6-C7 105°; O5 on C6 axial; C11 on C10 equatorial; C14 on C15 equatorial; N9 on C10 equatorial; C6 on C15 equatorial	0.0
2	F1-C2-O5-C6 -178°; C2-O5-C6-C7 101°	29.1
3	F1-C2-O5-C6 62°; C2-O5-C6-C7 -42°; O5 on C6 axial; C11 on C10 equatorial; C14 on C15 equatorial; N9 on C10 equatorial; C6 on C15 equatorial	31.0